Bonds broken and formed, calculated (isolated molecules, 298.15 K, bond dissociation enthalpies in kJ/mol, ±1.9 kJ/mol):

OC=C(O)CO + CCl → CO + OC=C(Cl)CO; broken O-C in OC=C(O)CO 467, C-Cl in CCl 350; formed O-C in CO 384, C-Cl in OC=C(Cl)CO 400; ΔH 817 - 784 = 33 kJ/mol